Relaxed molecules, calculated positions (Å). Atoms in the order of the SMILES, hydrogens last

## C[Si](C)(C)[C@H](O)CS

C5 [C@H]: H18, O6, C7 anticlockwise seen from Si2

22
C[Si](C)(C)[C@H](O)CS
C -2.095 -0.780 -0.979
Si -0.305 -0.576 -0.506
C 0.340 -2.126 0.317
C 0.726 -0.152 -2.001
C -0.187 0.853 0.738
O -0.768 1.988 0.102
C 1.239 1.144 1.177
S 1.362 2.593 2.276
H -2.709 -1.022 -0.111
H -2.476 0.144 -1.412
H -2.219 -1.580 -1.711
H -0.207 -2.347 1.236
H 1.398 -2.043 0.568
H 0.227 -2.986 -0.346
H 1.787 -0.088 -1.757
H 0.414 0.807 -2.416
H 0.612 -0.910 -2.778
H -0.768 0.586 1.634
H -0.604 2.746 0.677
H 1.856 1.407 0.317
H 1.686 0.282 1.671
H 0.690 2.058 3.303

## N#CC[C@](N)(C#N)c1ccc(C(F)(F)F)cc1

25
N#CC[C@](N)(C#N)c1ccc(C(F)(F)F)cc1
N 3.286 3.727 0.930
C 2.338 3.100 0.714
C 1.178 2.249 0.457
C 1.600 0.811 0.078
N 2.431 0.285 1.148
C 2.323 0.860 -1.217
N 2.909 0.891 -2.214
C 0.334 -0.026 -0.068
C -0.280 -0.200 -1.305
C -1.469 -0.915 -1.402
C -2.040 -1.460 -0.260
C -3.344 -2.198 -0.346
F -4.379 -1.392 -0.071
F -3.554 -2.703 -1.564
F -3.397 -3.211 0.525
C -1.431 -1.291 0.980
C -0.247 -0.575 1.076
H 0.575 2.190 1.361
H 0.576 2.683 -0.339
H 3.263 0.854 1.259
H 2.731 -0.656 0.930
H 0.170 0.206 -2.199
H -1.938 -1.057 -2.364
H -1.876 -1.726 1.863
H 0.238 -0.448 2.031